# Computed reaction enthalpies from bond strengths (gas phase, 298.15 K, bond dissociation enthalpies in kJ/mol, from a machine-learned potential, ±3 kJ/mol)

ON=CC(CC1CCO1)c1ncns1 + Cl (hydrogen chloride) → ON=CC(CC1CCO1)c1nc(Cl)ns1 + [H][H] (hydrogen): ΔH 70 kJ/mol
  broken: C-H in ON=CC(CC1CCO1)c1ncns1 474, Cl-H in Cl (hydrogen chloride) 431
  formed: C-Cl in ON=CC(CC1CCO1)c1nc(Cl)ns1 400, H-H in [H][H] (hydrogen) 435